Distorted molecules, computed positions (Å), relaxed positions (Å), forces (eV/Å, ±0.009) and work on the way back, half of force times distance (eV). Atoms in the order of the SMILES, hydrogens last

## COC/C(O)=C\C(=O)CC(F)(F)F

atom  x (Å)  y (Å)  z (Å)  x0 (Å)  y0 (Å)  z0 (Å)  Fx (eV/Å)  Fy (eV/Å)  Fz (eV/Å)  work (eV)
C1    0.10   0.18   -3.96  0.11    0.11    -3.96   1.32       -2.71      0.74       0.10
O2    0.86   -0.07  -2.70  0.91    -0.09   -2.81   1.08       1.15       -3.73      0.22
C3    0.13   -0.16  -1.47  0.13    -0.15   -1.63   -3.53      -1.65      -8.46      0.67
C4    1.14   -0.22  -0.59  1.09    -0.30   -0.47   -11.81     -1.85      14.34      1.23
O5    2.29   -0.25  -0.72  2.38    -0.34   -0.80   11.94      -0.05      -4.88      0.73
C6    0.69   -0.40  0.83   0.72    -0.40   0.82    1.44       0.40       -3.11      0.04
C7    -0.67  -0.40  1.22   -0.67   -0.36   1.23    0.80       0.19       1.27       0.01
O8    -1.55  -0.22  0.41   -1.61   -0.26   0.45    -1.48      -0.06      -0.24      0.04
C9    -1.00  -0.56  2.76   -0.96   -0.45   2.72    -0.35      5.99       -2.34      0.37
C10   -0.59  0.80   3.60   -0.66   0.84    3.45    -0.34      -1.07      -13.09     0.97
F11   0.67   1.05   3.58   0.65    1.12    3.47    2.08       0.32       -0.42      0.01
F12   -1.03  0.90   4.65   -1.06   0.77    4.72    -4.10      -0.74      13.35      0.58
F13   -1.31  1.86   2.97   -1.28   1.88    2.89    1.18       -0.12      -1.42      0.07
H14   0.71   0.21   -4.92  0.78    0.13    -4.81   -0.01      -0.58      1.68       0.12
H15   -0.63  -0.65  -3.99  -0.61   -0.70   -4.07   0.15       0.44       -0.40      0.01
H16   -0.40  1.09   -3.98  -0.42   1.06    -3.89   -1.11      1.95       0.68       0.01
H17   -0.51  0.64   -1.47  -0.46   0.76    -1.50   -1.37      2.70       1.12       0.11
H18   -0.67  -0.93  -1.79  -0.57   -0.99   -1.66   1.23       -0.14      2.05       0.20
H19   2.37   -0.22  -1.70  2.43    -0.25   -1.76   1.15       0.10       -0.07      0.04
H20   1.48   -0.55  1.53   1.49    -0.49   1.57    0.28       0.02       0.37       0.01
H21   -0.51  -1.26  3.21   -0.37   -1.23   3.20    2.74       -4.27      2.19       0.12
H22   -2.04  -0.69  2.80   -2.02   -0.66   2.85    -1.29      0.00       0.38       0.00

Sum of the work: 5.65 eV. Energy above the relaxed shape: 5.39 eV

## CC/C=N\OC(=O)CS

atom  x (Å)  y (Å)  z (Å)  x0 (Å)  y0 (Å)  z0 (Å)  Fx (eV/Å)  Fy (eV/Å)  Fz (eV/Å)  work (eV)
C1    1.87   -1.03  -1.45  1.96    -1.03   -1.42   3.01       0.53       0.88       0.15
C2    0.77   -0.10  -2.00  0.84    -0.15   -1.97   3.65       1.13       1.49       0.12
C3    0.56   1.02   -1.01  0.50    0.94    -1.01   -4.17      -6.48      0.92       0.38
N4    -0.24  0.81   0.00   -0.26   0.86    0.02    1.29       2.49       0.35       0.05
O5    -0.73  -0.46  0.18   -0.79   -0.45   0.12    0.58       -0.47      -1.59      0.03
C6    -1.66  -0.61  1.17   -1.67   -0.62   1.15    0.21       -0.01      -0.10      0.00
O7    -2.17  -1.68  1.27   -2.17   -1.69   1.28    -0.32      -0.83      -0.06      0.00
C8    -1.92  0.52   2.07   -1.93   0.55    2.07    -1.75      2.61       -1.29      0.05
S9    -0.63  0.83   3.21   -0.59   0.78    3.26    -0.90      -1.16      3.42       0.10
H10   2.23   -1.80  -2.12  2.20    -1.82   -2.14   -0.54      -0.12      -0.46      0.01
H11   1.70   -1.54  -0.48  1.66    -1.49   -0.49   -0.65      0.51       -0.53      0.03
H12   2.87   -0.47  -1.24  2.87    -0.45   -1.24   -1.71      -0.42      -0.32      0.00
H13   1.10   0.31   -2.93  1.14    0.31    -2.91   0.27       0.25       -0.70      0.00
H14   -0.01  -0.72  -2.18  -0.05   -0.75   -2.15   -2.93      -1.20      -0.25      0.07
H15   0.97   1.92   -1.11  0.94    1.93    -1.12   1.42       3.61       -0.19      0.00
H16   -2.08  1.49   1.46   -2.09   1.47    1.52    0.01       -1.78      0.97       0.05
H17   -2.82  0.29   2.66   -2.81   0.30    2.65    0.57       0.14       -0.43      0.01
H18   0.22   1.32   2.45   0.28    1.30    2.39    1.96       1.20       -2.12      0.11

Sum of the work: 1.15 eV. Energy above the relaxed shape: 1.15 eV

## O=[N+]([O-])[C@H](Br)CCc1cccs1

atom  x (Å)  y (Å)  z (Å)  x0 (Å)  y0 (Å)  z0 (Å)  Fx (eV/Å)  Fy (eV/Å)  Fz (eV/Å)  work (eV)
O1    1.36   0.50   2.53   1.40    0.33    2.44    -3.15      -2.56      -0.57      0.18
N2    0.36   -0.36  2.39   0.45    -0.43   2.42    5.31       0.42       2.72       0.27
O3    0.41   -1.51  2.87   0.42    -1.55   2.90    -0.43      1.87       -0.94      -0.05
C4    -0.75  0.13   1.64   -0.79   0.05    1.71    -3.80      -7.40      3.69       0.50
Br5   -2.10  0.59   2.99   -2.09   0.50    3.06    0.14       0.19       -0.27      -0.02
C6    -1.29  -1.15  0.81   -1.31   -1.01   0.77    0.08       9.72       -3.03      0.74
C7    -0.28  -1.21  -0.27  -0.27   -1.38   -0.30   -0.20      -10.64     -0.04      0.90
C8    0.19   -0.27  -1.11  0.16    -0.21   -1.14   -2.27      5.62       -4.06      0.26
C9    1.23   0.54   -1.04  1.33    0.48    -1.08   6.13       -0.14      1.00       0.29
C10   1.45   1.57   -2.00  1.38    1.58    -1.98   -4.73      -0.13      -0.90      0.16
C11   0.21   1.74   -2.73  0.23    1.71    -2.71   3.70       -1.90      2.93       0.09
S12   -0.90  0.56   -2.39  -0.90   0.49    -2.30   -0.24      -1.91      1.57       0.14
H13   -0.40  0.93   1.25   -0.50   0.98    1.22    1.50       5.22       -3.41      0.11
H14   -2.15  -0.58  0.35   -2.21   -0.60   0.30    0.14       -1.21      0.27       0.00
H15   -1.60  -1.91  1.36   -1.59   -1.88   1.35    -0.71      -3.53      2.39       -0.07
H16   -0.66  -2.15  -1.02  -0.70   -2.16   -0.92   0.63       2.06       1.73       0.06
H17   0.62   -1.79  0.10   0.61    -1.80   0.18    -0.62      0.74       0.05       0.00
H18   2.18   0.22   -0.40  2.13    0.22    -0.40   -2.25      0.80       -0.94      0.06
H19   2.27   2.21   -2.08  2.22    2.25    -2.08   1.08       0.65       -0.01      -0.01
H20   -0.06  2.37   -3.48  0.00    2.44    -3.46   -0.29      2.11       -2.17      0.04

Sum of the work: 3.65 eV. Energy above the relaxed shape: 3.69 eV

## O=[N+]([O-])c1ccc(-c2ccncc2)s1

atom  x (Å)  y (Å)  z (Å)  x0 (Å)  y0 (Å)  z0 (Å)  Fx (eV/Å)  Fy (eV/Å)  Fz (eV/Å)  work (eV)
O1    4.69   0.18   1.83   4.69    0.18    1.83    -2.30      -1.71      -2.21      0.00
N2    3.94   -0.54  0.98   4.01    -0.47   1.05    3.23       5.49       5.63       0.50
O3    4.39   -1.44  0.40   4.39    -1.44   0.40    0.59       -3.44      -2.60      0.00
C4    2.64   -0.08  0.89   2.64    -0.08   0.89    -1.18      -0.42      -0.77      0.00
C5    2.01   0.96   1.51   2.01    0.96    1.51    0.01       0.15       0.13       0.00
C6    0.66   1.05   1.11   0.66    1.05    1.11    0.14       -0.03      0.03       0.00
C7    0.31   0.09   0.19   0.31    0.09    0.19    -0.05      -0.08      -0.08      0.00
C8    -1.00  -0.10  -0.44  -1.00   -0.10   -0.44   -0.02      0.01       -0.01      0.00
C9    -2.16  0.34   0.19   -2.16   0.34    0.19    0.00       -0.01      0.01       0.00
C10   -3.38  0.16   -0.44  -3.38   0.16    -0.44   0.03       0.00       -0.01      0.00
N11   -3.52  -0.43  -1.63  -3.52   -0.43   -1.63   0.02       -0.01      0.00       0.00
C12   -2.41  -0.86  -2.23  -2.41   -0.86   -2.23   -0.02      0.00       -0.01      0.00
C13   -1.14  -0.72  -1.68  -1.14   -0.72   -1.68   0.00       -0.01      0.00       0.00
S14   1.63   -0.96  -0.18  1.63    -0.96   -0.18   -0.44      0.05       -0.11      0.00
H15   2.52   1.61   2.21   2.52    1.61    2.21    0.00       -0.02      -0.02      0.00
H16   -0.02  1.81   1.45   -0.02   1.81    1.45    0.01       0.00       0.01       0.00
H17   -2.12  0.80   1.17   -2.12   0.80    1.17    -0.01      0.00       0.00       0.00
H18   -4.29  0.49   0.03   -4.29   0.49    0.03    -0.02      0.00       0.01       0.00
H19   -2.53  -1.34  -3.19  -2.53   -1.34   -3.19   0.01       0.00       0.01       0.00
H20   -0.27  -1.08  -2.23  -0.27   -1.08   -2.23   0.00       0.00       0.00       0.00

Sum of the work: 0.50 eV. Energy above the relaxed shape: 0.54 eV

## C/N=C(\Cc1ccc(C(F)(F)F)cc1)P(C)C

atom  x (Å)  y (Å)  z (Å)  x0 (Å)  y0 (Å)  z0 (Å)  Fx (eV/Å)  Fy (eV/Å)  Fz (eV/Å)  work (eV)
C1    -3.09  0.22   -1.06  -3.06   0.21    -1.07   2.76       -1.21      -0.87      0.05
N2    -2.72  0.60   0.25   -2.72   0.60    0.29    0.95       -0.40      2.71       0.05
C3    -1.86  -0.09  0.98   -1.86   -0.07   0.96    -1.66      1.05       -2.20      0.03
C4    -1.10  -1.30  0.48   -1.11   -1.30   0.48    -0.57      -0.63      1.05       0.00
C5    0.12   -0.99  -0.32  0.14    -1.01   -0.32   1.63       -2.53      -0.02      0.04
C6    0.37   0.19   -0.92  0.36    0.22    -0.94   0.46       2.83       -2.07      0.06
C7    1.49   0.49   -1.74  1.51    0.45    -1.68   1.40       -5.34      2.35       0.19
C8    2.52   -0.62  -1.79  2.46    -0.55   -1.81   -2.80      6.13       -2.08      0.32
C9    3.73   -0.25  -2.64  3.71    -0.28   -2.59   -0.77      -2.82      3.37       0.13
F10   3.47   0.31   -3.77  3.45    0.37    -3.73   0.04       1.33       -0.74      0.02
F11   4.34   -1.41  -2.91  4.37    -1.39   -2.90   1.09       -0.05      -0.40      0.01
F12   4.55   0.48   -1.83  4.56    0.50    -1.89   0.06       0.21       -1.36      0.04
C13   2.25   -1.80  -1.20  2.25    -1.79   -1.20   -0.19      0.16       0.21       0.00
C14   1.10   -2.02  -0.48  1.10    -2.01   -0.47   -1.39      2.14       0.14       0.01
P15   -1.66  0.34   2.70   -1.56   0.39    2.71    2.95       -0.07      0.35       0.15
C16   -2.08  2.07   2.73   -2.12   2.12    2.70    -0.61      1.06       0.74       0.03
C17   0.33   0.60   2.63   0.27    0.63    2.66    -2.10      -0.13      1.08       0.08
H18   -4.08  -0.12  -1.07  -4.10   -0.12   -1.08   -1.46      -0.46      0.06       0.01
H19   -3.03  1.11   -1.68  -3.01   1.10    -1.70   0.12       -0.16      -0.30      0.01
H20   -2.40  -0.62  -1.41  -2.44   -0.56   -1.51   -1.14      1.26       -0.28      0.07
H21   -1.78  -1.96  -0.06  -1.78   -1.93   -0.12   -0.03      0.08       -0.37      0.01
H22   -0.86  -1.92  1.36   -0.84   -1.90   1.35    0.23       0.40       -0.33      0.01
H23   -0.36  0.98   -0.89  -0.37   1.02    -0.83   -0.27      0.15       0.33       0.01
H24   1.70   1.43   -2.15  1.67    1.41    -2.15   0.04       1.31       -0.70      -0.01
H25   3.01   -2.49  -1.29  2.99    -2.57   -1.31   1.27       -1.97      0.01       0.07
H26   0.94   -2.93  -0.02  0.95    -2.97   0.01    -0.19      -1.65      0.76       0.04
H27   -1.81  2.57   3.68   -1.86   2.57    3.66    -0.43      -0.62      -0.51      0.02
H28   -1.72  2.69   1.93   -1.66   2.69    1.89    0.71       0.05       -0.69      0.04
H29   -3.15  2.07   2.55   -3.20   2.15    2.58    -0.67      0.32       0.41       0.04
H30   0.58   1.36   1.86   0.57    1.35    1.90    -0.03      -0.56      0.33       0.01
H31   0.52   0.99   3.66   0.59    0.98    3.64    0.26       -0.54      -1.13      0.02
H32   0.74   -0.40  2.45   0.77    -0.32   2.46    0.33       0.67       0.13       0.03

Sum of the work: 1.61 eV. Energy above the relaxed shape: 1.66 eV